# Effects of one substituent, calculated (gas phase, 298.15 K, ±0.4 to 0.8 kcal/mol)

## Bond dissociation enthalpy

substituent      molecule             product                       bond dissociation enthalpy (kcal/mol)
vinyl            C=CCCCCCCl           C=C[CH]CCCCCl + [H]           85.0
phenyl           ClCCCCCc1ccccc1      ClCCCC[CH]c1ccccc1 + [H]      88.2
ethynyl          C#CCCCCCCl           C#C[CH]CCCCCl + [H]           88.7
formyl           O=CCCCCCCl           O=C[CH]CCCCCl + [H]           91.0
acetyl           CC(=O)CCCCCCl        CC(=O)[CH]CCCCCl + [H]        91.3
methylthio       CSCCCCCCl            CS[CH]CCCCCl + [H]            91.8
amino            NCCCCCCl             N[CH]CCCCCl + [H]             91.9
dimethylamino    CN(C)CCCCCCl         CN(C)[CH]CCCCCl + [H]         92.1
cyano            N#CCCCCCCl           N#C[CH]CCCCCl + [H]           92.9
mercapto         SCCCCCCl             S[CH]CCCCCl + [H]             93.8
carboxy          O=C(O)CCCCCCl        O=C(O)[CH]CCCCCl + [H]        94.2
methoxycarbonyl  COC(=O)CCCCCCl       COC(=O)[CH]CCCCCl + [H]       94.3
acetamido        CC(=O)NCCCCCCl       CC(=O)N[CH]CCCCCl + [H]       94.4
carbamoyl        NC(=O)CCCCCCl        NC(=O)[CH]CCCCCl + [H]        94.5
methoxy          COCCCCCCl            CO[CH]CCCCCl + [H]            95.0
hydroxy          OCCCCCCl             O[CH]CCCCCl + [H]             95.1
nitro            O=[N+]([O-])CCCCCCl  O=[N+]([O-])[CH]CCCCCl + [H]  96.2
cyclopropyl      ClCCCCCC1CC1         ClCCCC[CH]C1CC1 + [H]         97.0
chloro           ClCCCCCCl            Cl[CH]CCCCCl + [H]            97.1
acetoxy          CC(=O)OCCCCCCl       CC(=O)O[CH]CCCCCl + [H]       98.3
bromo            ClCCCCCBr            ClCCCC[CH]Br + [H]            98.3
methyl           CCCCCCCl             C[CH]CCCCCl + [H]             98.7
benzyl           ClCCCCCCc1ccccc1     ClCCCC[CH]Cc1ccccc1 + [H]     98.9
ethyl            CCCCCCCCl            CC[CH]CCCCCl + [H]            99.0
isopropyl        CC(C)CCCCCCl         CC(C)[CH]CCCCCl + [H]         99.2
aminomethyl      NCCCCCCCl            NC[CH]CCCCCl + [H]            99.3
fluoro           FCCCCCCl             F[CH]CCCCCl + [H]             99.5
tert-butyl       CC(C)(C)CCCCCCl      CC(C)(C)[CH]CCCCCl + [H]      99.7
hydroxymethyl    OCCCCCCCl            OC[CH]CCCCCl + [H]            99.7
methylsulfonyl   CS(=O)(=O)CCCCCCl    CS(=O)(=O)[CH]CCCCCl + [H]    99.7
H                CCCCCCl              [CH2]CCCCCl + [H]             101.4
trifluoromethyl  FC(F)(F)CCCCCCl      FC(F)(F)[CH]CCCCCl + [H]      102.2

substituent    molecule         product                   bond dissociation enthalpy (kcal/mol)
vinyl          C=CCC(Br)CO      C=C[CH]C(Br)CO + [H]      84.8
methoxy        COCC(Br)CO       CO[CH]C(Br)CO + [H]       91.2
cyano          N#CCC(Br)CO      N#C[CH]C(Br)CO + [H]      93.1
methyl         CCC(Br)CO        C[CH]C(Br)CO + [H]        95.7
chloro         OCC(Br)CCl       OCC(Br)[CH]Cl + [H]       96.0
ethyl          CCCC(Br)CO       CC[CH]C(Br)CO + [H]       96.0
acetoxy        CC(=O)OCC(Br)CO  CC(=O)O[CH]C(Br)CO + [H]  96.9
hydroxymethyl  OCCC(Br)CO       OC[CH]C(Br)CO + [H]       97.6
fluoro         OCC(Br)CF        OCC(Br)[CH]F + [H]        97.7
H              CC(Br)CO         [CH2]C(Br)CO + [H]        99.7

## Oxidation of the sulfur atom with hydrogen peroxide with OO

substituent  molecule                 product                          reaction enthalpy (kcal/mol)
phenyl       O=C(Cc1ccco1)SCc1ccccc1  O=C(Cc1ccco1)S(=O)Cc1ccccc1 + O  -44.4
4-pyridyl    O=C(Cc1ccco1)SCc1ccncc1  O=C(Cc1ccco1)S(=O)Cc1ccncc1 + O  -43.9
2-oxopropyl  CC(=O)CCSC(=O)Cc1ccco1   CC(=O)CCS(=O)C(=O)Cc1ccco1 + O   -42.6
oxiranyl     O=C(Cc1ccco1)SCC1CO1     O=C(Cc1ccco1)S(=O)CC1CO1 + O     -42.1
cyclopropyl  O=C(Cc1ccco1)SCC1CC1     O=C(Cc1ccco1)S(=O)CC1CC1 + O     -42.0
H            CSC(=O)Cc1ccco1          CS(=O)C(=O)Cc1ccco1 + O          -41.2